Geometry and vibrations (computed, gas phase, Å, at the energy minimum)

**C[Si](C)(C)/C(=C/c1cnc(C#CO)nn1)COc1cnnc(N)n1, C14H17N7O2Si**

Vibrational wavenumbers, cm⁻¹: 18, 21, 28, 32, 47, 54, 64, 94, 96, 123, 142, 150, 166, 172, 178, 179, 181, 190, 196, 212, 218, 241, 259, 290, 329, 350, 368, 386, 398, 416, 431, 440, 456, 460, 475, 512, 526, 556, 588, 616, 622, 649, 667, 680, 689, 704, 706, 724, 749, 760, 770, 776, 807, 824, 858, 862, 869, 872, 880, 883, 971, 979, 1015, 1020, 1040, 1053, 1074, 1106, 1119, 1130, 1152, 1228, 1255, 1272, 1286, 1288, 1290, 1295, 1305, 1342, 1370, 1377, 1400, 1436, 1457, 1460, 1463, 1469, 1472, 1478, 1481, 1490, 1511, 1527, 1586, 1597, 1605, 1647, 1662, 2360, 3026, 3028, 3028, 3094, 3106, 3108, 3111, 3112, 3116, 3122, 3140, 3166, 3170, 3215, 3595, 3722, 3804
Zero-point energy: 192.6 kcal/mol
Entropy at 298.15 K (vibrations below 60 cm^-1 counted as 60): 711.6 J/(mol K)
Rotational constants (GHz): 0.326, 0.139, 0.110

41
C[Si](C)(C)/C(=C/c1cnc(C#CO)nn1)COc1cnnc(N)n1
H -2.998 -0.219 -0.316
H -1.110 -1.948 -0.875
H -2.255 2.886 2.574
O -4.180 5.581 -3.569
O 2.211 0.411 0.664
N -0.633 0.906 -2.407
C -0.501 -1.057 -0.991
Si 1.503 -2.649 0.176
C 1.516 -2.528 2.039
C -3.650 4.477 -3.120
N -0.116 2.150 3.445
N 0.180 1.359 1.200
C 1.657 0.142 -0.647
C 0.779 -1.079 -0.581
C -3.096 3.474 -2.750
N 1.124 1.764 3.760
H 0.364 -4.175 -1.425
C 0.448 -4.101 -0.340
C 3.245 -2.841 -0.465
H 2.208 -1.758 2.381
C -2.468 2.274 -2.304
H 0.525 -2.287 2.428
H 3.702 -3.751 -0.074
N -1.813 2.276 1.910
H 3.867 -2.000 -0.156
N -3.137 1.514 -1.411
H 1.145 1.025 -1.010
H -0.558 -4.043 0.077
C -0.528 1.930 2.198
N -1.263 2.002 -2.816
H 1.826 -3.478 2.478
H 0.896 -5.028 0.025
H 2.876 0.895 3.131
H -5.061 5.692 -3.198
H 2.531 -0.042 -1.267
C 1.390 0.990 1.540
C 1.879 1.193 2.847
H -2.049 2.402 0.942
H 3.266 -2.898 -1.554
C -1.218 0.115 -1.507
C -2.502 0.424 -1.033

**C[Si](C)(C)/C(=C\c1cnc(C#CO)nn1)COc1cnnc(N)n1, C14H17N7O2Si**

Vibrational wavenumbers, cm⁻¹: 15, 19, 25, 32, 41, 45, 60, 77, 102, 108, 130, 139, 147, 163, 180, 184, 191, 197, 211, 213, 222, 232, 250, 259, 311, 346, 360, 376, 380, 405, 410, 429, 466, 474, 491, 507, 512, 539, 573, 593, 604, 650, 666, 689, 694, 699, 713, 720, 760, 773, 782, 806, 814, 820, 861, 865, 870, 878, 884, 910, 972, 1007, 1017, 1021, 1038, 1065, 1086, 1106, 1122, 1129, 1139, 1229, 1265, 1272, 1283, 1287, 1289, 1294, 1299, 1357, 1374, 1378, 1408, 1444, 1456, 1461, 1466, 1468, 1477, 1479, 1483, 1492, 1505, 1532, 1591, 1598, 1608, 1646, 1659, 2360, 3023, 3029, 3030, 3041, 3086, 3100, 3102, 3104, 3109, 3143, 3144, 3162, 3168, 3219, 3610, 3742, 3803
Zero-point energy: 192.5 kcal/mol
Entropy at 298.15 K (vibrations below 60 cm^-1 counted as 60): 720.4 J/(mol K)
Rotational constants (GHz): 0.466, 0.083, 0.073

41
C[Si](C)(C)/C(=C\c1cnc(C#CO)nn1)COc1cnnc(N)n1
C -0.009 -0.111 0.191
C 0.332 2.233 -5.715
H 1.015 -3.099 0.951
H -2.480 1.935 -2.310
C 0.005 1.868 -4.376
H 0.348 -2.224 -2.156
O -1.568 0.356 1.980
H -0.521 -1.903 5.953
C -0.774 0.720 -0.539
C -1.486 1.751 -2.702
O 0.876 2.888 -8.073
N 0.718 0.950 -2.408
H -0.612 -1.458 1.758
C 1.386 -1.937 -1.980
C -0.406 -0.397 1.612
H 2.998 0.866 -1.044
C -3.158 0.920 3.605
H 0.407 -0.141 2.295
H 2.745 -2.907 0.713
C -1.998 -0.703 5.270
N -1.425 -0.638 4.049
C -0.503 1.139 -1.910
C 0.628 2.536 -6.841
H 3.136 0.567 0.696
H -1.676 1.136 -0.107
N -3.645 0.808 4.821
H 1.929 -1.974 1.959
H 3.965 -0.489 -0.443
C 3.054 0.092 -0.283
H -1.728 -1.486 7.106
H 1.797 2.700 -8.281
N 0.983 1.303 -3.656
N -1.452 -1.586 6.147
N -3.060 -0.019 5.692
N -1.245 2.124 -3.941
C 1.825 -2.368 0.947
Si 1.571 -1.034 -0.353
H -3.652 1.596 2.924
H 1.977 -2.853 -1.944
C -2.019 0.182 3.221
H 1.722 -1.341 -2.825

**CCOc1cccc(N(C[C@H]2OCN[C@H]2SC)C(=O)OC)c1Cl, C15H21ClN2O4S**

Vibrational wavenumbers, cm⁻¹: 16, 24, 39, 45, 48, 70, 75, 101, 103, 112, 120, 125, 136, 144, 149, 166, 177, 188, 203, 237, 250, 273, 280, 297, 331, 340, 369, 378, 398, 416, 465, 500, 524, 564, 579, 637, 656, 704, 712, 735, 741, 744, 776, 787, 802, 810, 841, 867, 878, 898, 920, 944, 946, 982, 983, 984, 997, 1015, 1031, 1068, 1075, 1097, 1106, 1126, 1136, 1143, 1157, 1171, 1188, 1189, 1196, 1204, 1227, 1229, 1260, 1290, 1301, 1306, 1312, 1320, 1333, 1357, 1360, 1373, 1403, 1404, 1411, 1428, 1433, 1464, 1474, 1475, 1488, 1493, 1495, 1496, 1499, 1510, 1510, 1514, 1532, 1532, 1624, 1639, 1760, 3017, 3044, 3052, 3052, 3055, 3062, 3064, 3070, 3078, 3129, 3136, 3138, 3143, 3144, 3146, 3158, 3174, 3193, 3214, 3225, 3496
Zero-point energy: 223.8 kcal/mol
Entropy at 298.15 K (vibrations below 60 cm^-1 counted as 60): 696.8 J/(mol K)
Rotational constants (GHz): 0.331, 0.131, 0.113

44
CCOc1cccc(N(C[C@H]2OCN[C@H]2SC)C(=O)OC)c1Cl
H -3.524 -1.903 4.851
C -1.592 -0.597 3.201
C 1.218 1.474 -0.315
C 2.320 -0.394 -2.088
H 3.163 2.360 -0.308
H 4.139 0.725 -1.856
H -2.750 3.654 -1.143
H 4.760 -1.375 -2.438
C 4.368 -2.442 -4.272
H -0.687 -1.556 0.481
C -2.683 -2.575 4.710
O 2.762 -1.340 -2.945
N -0.926 0.302 -0.411
H 0.774 2.172 0.379
H 0.307 -0.195 2.178
O -1.015 1.350 2.105
O -1.453 2.106 -1.624
H -2.921 2.151 2.297
H 4.131 -3.385 -3.785
H -3.374 -0.028 2.433
H 5.412 -2.460 -4.580
H -1.933 -2.404 5.479
C -1.884 1.228 -0.702
H -3.297 2.586 -2.447
H -1.927 2.085 3.788
C -2.218 1.560 2.878
C -1.203 -0.616 0.676
C -2.432 3.073 -2.005
C 0.423 0.448 -0.827
H -1.047 -0.426 4.132
S -1.971 -2.344 3.071
C -0.763 -0.045 2.033
H -3.025 -3.606 4.765
O -2.998 1.241 -0.222
H -1.938 3.708 -2.732
C 3.101 0.639 -1.578
N -2.774 0.267 3.197
C 2.543 1.566 -0.698
C 0.971 -0.480 -1.708
C 4.131 -1.291 -3.327
Cl 0.002 -1.750 -2.345
H 4.343 -0.334 -3.811
H 3.743 -2.342 -5.157
H -2.273 -0.807 0.666

**C=C[C@H](F)OC/C=C/F, C6H8F2O**

Vibrational wavenumbers, cm⁻¹: 34, 59, 81, 132, 214, 218, 296, 324, 369, 423, 516, 577, 623, 692, 842, 919, 948, 961, 971, 1009, 1016, 1022, 1123, 1166, 1170, 1211, 1269, 1307, 1312, 1356, 1373, 1385, 1409, 1482, 1512, 1707, 1727, 3059, 3064, 3127, 3151, 3190, 3196, 3207, 3246
Zero-point energy: 82.9 kcal/mol
Entropy at 298.15 K (vibrations below 60 cm^-1 counted as 60): 409.6 J/(mol K)
Rotational constants (GHz): 2.569, 0.785, 0.713

17
C=C[C@H](F)OC/C=C/F
C -0.247 1.812 1.365
F -1.810 0.931 -0.153
C 0.577 -1.816 -0.681
C 0.704 2.718 1.162
H -1.528 -1.486 -0.471
C -0.534 0.734 0.382
H 1.310 2.701 0.266
H -0.803 -2.450 0.820
H 1.513 -2.054 -0.193
C -0.642 -1.606 0.154
O -0.509 -0.480 1.029
H 0.148 0.758 -0.471
C 0.528 -1.706 -2.000
H -0.354 -1.462 -2.576
F 1.607 -1.902 -2.768
H 0.903 3.496 1.882
H -0.862 1.813 2.254

**C=C/C(CC(N)=O)=N/C, C6H10N2O**

Vibrational wavenumbers, cm⁻¹: 34, 67, 98, 120, 155, 249, 284, 337, 369, 422, 470, 504, 531, 546, 572, 666, 730, 849, 888, 938, 957, 1029, 1031, 1051, 1092, 1114, 1161, 1198, 1284, 1308, 1333, 1370, 1436, 1459, 1476, 1502, 1524, 1631, 1658, 1682, 1771, 3015, 3080, 3089, 3136, 3142, 3155, 3186, 3246, 3590, 3723
Zero-point energy: 99.0 kcal/mol
Entropy at 298.15 K (vibrations below 60 cm^-1 counted as 60): 413.3 J/(mol K)
Rotational constants (GHz): 1.921, 1.432, 0.978

19
C=C/C(CC(N)=O)=N/C
H -0.043 -3.023 0.310
C 0.154 0.762 0.229
H 0.054 0.131 -1.823
C -1.933 0.788 1.581
H 2.181 -0.318 -1.157
C -0.800 -1.421 -0.667
N 1.402 1.053 0.277
H -1.505 0.514 -1.117
H -2.451 1.058 2.489
C 2.252 0.730 -0.859
H -0.097 1.630 2.184
N 0.148 -2.069 0.062
H 0.804 -1.553 0.620
C -0.645 1.104 1.413
O -1.760 -1.987 -1.148
H 3.283 0.942 -0.590
H -2.501 0.252 0.833
C -0.539 0.060 -0.913
H 1.996 1.347 -1.723